Conformers (computed, gas phase, atoms numbered as in the SMILES, hydrogens last, ±0.1 kcal/mol):

CCc1cccc(OCBr)c1:

conformer: shape | ΔE (kcal/mol)
1: C1-C2-C3-C4 89°; C6-C7-O8-C9 172°; C7-O8-C9-Br10 80° | 0.00
2: C1-C2-C3-C4 -100°; C6-C7-O8-C9 174°; C7-O8-C9-Br10 79° | 0.08
3: C1-C2-C3-C4 95°; C6-C7-O8-C9 -3°; C7-O8-C9-Br10 78° | 0.16
4: C1-C2-C3-C4 -3°; C6-C7-O8-C9 9°; C7-O8-C9-Br10 -80° | 1.02

CS(=O)(=O)[C@@H](N)C(=O)OCO:

1: C1-S2-C5-N6 171°; S2-C5-N6-H16 -47°; S2-C5-C7-O8 -97°; C5-C7-O9-C10 -175°; C7-O9-C10-O11 70° | 0.00
2: C1-S2-C5-N6 165°; S2-C5-N6-H16 70°; S2-C5-C7-O8 73°; C5-C7-O9-C10 173°; C7-O9-C10-O11 69°; hydrogen bond O11-H···O8 2.23 Å | 0.02
3: C1-S2-C5-N6 64°; S2-C5-N6-H16 -171°; S2-C5-C7-O8 -95°; C5-C7-O9-C10 -175°; C7-O9-C10-O11 -69°; hydrogen bond O11-H···O8 2.23 Å | 1.81
4: C1-S2-C5-N6 -70°; S2-C5-N6-H16 76°; S2-C5-C7-O8 88°; C5-C7-O9-C10 176°; C7-O9-C10-O11 -68°; hydrogen bond O11-H···O8 2.28 Å | 1.86
5: C1-S2-C5-N6 170°; S2-C5-N6-H16 -53°; S2-C5-C7-O8 85°; C5-C7-O9-C10 157°; C7-O9-C10-O11 -68° | 1.93

N#CN[C@@H]1CC[C@@H](/C=N/[C@@H]2CCCCSC2)COC[C@H]1C=O:

1: C2-N3-C4-C5 -40°; C6-C7-C8-N9 138°; C8-N9-C10-C11 -126°; C19-C20-C21-O22 128°; hydrogen bond N3-H···O22 2.10 Å | 0.00
2: C2-N3-C4-C5 -38°; C6-C7-C8-N9 -176°; C8-N9-C10-C11 -114°; C19-C20-C21-O22 129°; hydrogen bond N3-H···O22 2.11 Å | 0.08
3: C2-N3-C4-C5 64°; C6-C7-C8-N9 -20°; C8-N9-C10-C11 -107°; C19-C20-C21-O22 129°; hydrogen bond N3-H···O22 2.18 Å | 0.16
4: C2-N3-C4-C5 -40°; C6-C7-C8-N9 -84°; C8-N9-C10-C11 136°; C19-C20-C21-O22 129°; hydrogen bond N3-H···O22 2.11 Å | 1.06
5: C2-N3-C4-C5 -55°; C6-C7-C8-N9 -133°; C8-N9-C10-C11 -115°; C19-C20-C21-O22 92°; hydrogen bond N3-H···O22 1.98 Å | 1.38

N#CN[C@@H]1CC[C@H](/C=N/[C@@H]2CCCCSC2)COC[C@@H]1C=O:

1: C2-N3-C4-C5 -68°; C6-C7-C8-N9 145°; C8-N9-C10-C11 -104°; C19-C20-C21-O22 -143°; hydrogen bond N3-H···O22 2.12 Å | 0.00
2: C2-N3-C4-C5 -170°; C6-C7-C8-N9 -125°; C8-N9-C10-C11 -127°; C19-C20-C21-O22 -138°; hydrogen bond N3-H···O22 2.22 Å | 1.19
3: C2-N3-C4-C5 -69°; C6-C7-C8-N9 122°; C8-N9-C10-C11 -127°; C19-C20-C21-O22 -142°; hydrogen bond N3-H···O22 2.13 Å | 1.78
4: C2-N3-C4-C5 -170°; C6-C7-C8-N9 -69°; C8-N9-C10-C11 -106°; C19-C20-C21-O22 50° | 4.35
5: C2-N3-C4-C5 42°; C6-C7-C8-N9 122°; C8-N9-C10-C11 -110°; C19-C20-C21-O22 54° | 5.08

C[C@@]12O[C@@H]1CCCN2[C@@H](CN)c1nnccc1S:

1: C7-N8-C9-C10 -70°; N8-C9-C10-N11 -167°; C9-C10-N11-H32 163°; N8-C9-C12-N13 -120°; C16-C17-S18-H36 154° | 0.00
2: C7-N8-C9-C10 -68°; N8-C9-C10-N11 -171°; C9-C10-N11-H32 -63°; N8-C9-C12-N13 -116°; C16-C17-S18-H36 151° | 2.69
3: C7-N8-C9-C10 -73°; N8-C9-C10-N11 -71°; C9-C10-N11-H32 -61°; N8-C9-C12-N13 -117°; C16-C17-S18-H36 152°; hydrogen bond N11-H···O3 2.02 Å | 4.37
4: C7-N8-C9-C10 73°; N8-C9-C10-N11 -162°; C9-C10-N11-H32 163°; N8-C9-C12-N13 -124°; C16-C17-S18-H36 151° | 5.06
5: C7-N8-C9-C10 81°; N8-C9-C10-N11 -53°; C9-C10-N11-H32 174°; N8-C9-C12-N13 -121°; C16-C17-S18-H36 149° | 7.26

C[C@@]12O[C@@H]1CCCN2[C@H](CN)c1nnccc1S:

1: C7-N8-C9-C10 81°; N8-C9-C10-N11 -52°; C9-C10-N11-H32 -75°; N8-C9-C12-N13 111°; C16-C17-S18-H36 -148°; hydrogen bond N11-H···N13 2.30 Å | 0.00
2: C7-N8-C9-C10 -178°; N8-C9-C10-N11 178°; C9-C10-N11-H32 61°; N8-C9-C12-N13 -131°; C16-C17-S18-H36 163° | 0.24
3: C7-N8-C9-C10 98°; N8-C9-C10-N11 -49°; C9-C10-N11-H32 56°; N8-C9-C12-N13 98°; C16-C17-S18-H36 -148° | 0.38
4: C7-N8-C9-C10 90°; N8-C9-C10-N11 179°; C9-C10-N11-H32 67°; N8-C9-C12-N13 93°; C16-C17-S18-H36 -128° | 0.86